Computed deprotonation enthalpies (isolated molecules, 298.15 K, ±2 kJ/mol):

**CC(C)(F)CC=O**

{"ion_formed": "CC(C)(F)[CH-]C=O", "atom": "C", "deprotonation_enthalpy_kj_per_mol": 1494}

**C=CC(Cc1ccccc1)OC(=O)CC(C)(C)C**

{"ion_formed": "C=CC(Cc1ccccc1)OC(=O)[CH-]C(C)(C)C", "atom": "C", "deprotonation_enthalpy_kj_per_mol": 1521}

**COC(=O)c1ccc(OS(C)(=O)=O)o1**

{"ion_formed": "[CH2-]S(=O)(=O)Oc1ccc(C(=O)OC)o1", "atom": "C", "deprotonation_enthalpy_kj_per_mol": 1443}

**CC(C)N1CCOC(C(N)=O)C1**

{"ion_formed": "CC(C)N1CCOC(C([NH-])=O)C1", "atom": "N", "deprotonation_enthalpy_kj_per_mol": 1515}
{"ion_formed": "CC(C)N1CCO[C-](C(N)=O)C1", "atom": "C", "deprotonation_enthalpy_kj_per_mol": 1568}